## Isomers (calculated, isolated molecules, 298.15 K)

### C6H8O2 (±0.8 kJ/mol)

| isomer | enthalpy above the lowest of these (kJ/mol) |
| --- | --- |
| C#CCO/C=C\CO | 6 |
| C#CCO/C=C/CO | 0 |

### C6H8N6OS (±3 kJ/mol)

| isomer | enthalpy above the lowest of these (kJ/mol) |
| --- | --- |
| CN(CNc1nnns1)c1ccno1 | 217 |
| CS/C(C#N)=C(\O)n1ncnc1NN | 117 |
| NNc1ncnc(C(=O)N[C@H]2CS2)n1 | 0 |

### C14H23NS (±3 kJ/mol)

| isomer | enthalpy above the lowest of these (kJ/mol) |
| --- | --- |
| C#C[C@]1(C)N(C)[C@H]2C[C@@H](SC)CC[C@]21CC | 188 |
| CC[C@H]1C[C@H](CC[C@@H]2CCCCS2)[C@H]1C#N | 0 |

### C7H5N3O3S (±3 kJ/mol)

| isomer | enthalpy above the lowest of these (kJ/mol) |
| --- | --- |
| CSc1cc([N+](=O)[O-])cc2onnc12 | 400 |
| COc1cc([N+](=O)[O-])nc(C#N)c1S | 324 |
| O=C(Oc1coc(S)c1)n1cncn1 | 104 |
| O=C(OCO)c1cncc2nsnc12 | 0 |